# Calculated heats of reaction (isolated molecules, 298.15 K, machine-learned potential, ±3 kJ/mol)

reaction: type, ΔH (kJ/mol)
- C=Cc1nc(C#N)co1 + O (water) = C=Cc1nc(C(N)=O)co1: addition of water to the C≡N bond, -99
- C=Cc1nc(C#N)co1 + ClCl (chlorine) = C=Cc1nc(C#N)c(Cl)o1 + Cl (hydrogen chloride): chlorination of the aromatic ring, -103
- C=Cc1nc(C#N)co1 + [H][H] (hydrogen) = CCc1nc(C#N)co1: hydrogenation of the C=C bond, -122
- C=Cc1nc(C#N)co1 + Cl (hydrogen chloride) = CC(Cl)c1nc(C#N)co1: addition of hydrogen chloride to the C=C bond, -49
- C=Cc1nc(C#N)co1 + C (methane) = C#N (hydrogen cyanide) + C=Cc1nc(C)co1: exchange of groups with methane, 17
- C=Cc1nc(C#N)co1 + Cl (hydrogen chloride) = N#Cc1coc(CCCl)n1: addition of hydrogen chloride to the C=C bond, -51
- C=Cc1nc(C#N)co1 + Br (hydrogen bromide) = CC(Br)c1nc(C#N)co1: addition of hydrogen bromide to the C=C bond, -60
- C=Cc1nc(C#N)co1 + C=CC=C (1,3-butadiene) = N#Cc1coc(C2CC=CCC2)n1: Diels-Alder reaction with 1,3-butadiene, -160